**Computed electron affinities of radicals (isolated molecules, 298.15 K, ±0.5 kcal/mol)**

radical	anion	electron affinity (kcal/mol)
CC(=O)[C]1CC(=O)N1	CC(=O)[C-]1CC(=O)N1	39.0
CC(=O)CC1NC(=O)[C]1c1ccco1	CC(=O)CC1NC(=O)[C-]1c1ccco1	44.9
CC(=O)CC1[CH]C(=O)N1	CC(=O)CC1[CH-]C(=O)N1	46.4
[CH2]C(=O)NC1C(=O)NC1S	[CH2-]C(=O)NC1C(=O)NC1S	46.5
[CH2]C(=O)C1CNC1=O	[CH2-]C(=O)C1CNC1=O	48.5
CC(=O)C1[CH]C(=O)N1	CC(=O)C1[CH-]C(=O)N1	51.3
CC(=O)N[C]1C(=O)NC1S	CC(=O)N[C-]1C(=O)NC1S	51.8
CC(=O)C[C]1C(=O)NC1c1ccc(F)cc1	CC(=O)C[C-]1C(=O)NC1c1ccc(F)cc1	52.4
CC(=O)[CH]C1CC(=O)N1	CC(=O)[CH-]C1CC(=O)N1	55.2
[CH2]C(=O)C1CC(=O)N1	[CH2-]C(=O)C1CC(=O)N1	55.5
[CH2]C(=O)CC1CC(=O)N1	[CH2-]C(=O)CC1CC(=O)N1	55.8
CC(=O)[CH]C1C(=O)NC1c1ccc(F)cc1	CC(=O)[CH-]C1C(=O)NC1c1ccc(F)cc1	56.2
[CH2]C(=O)CC1C(=O)NC1c1ccc(F)cc1	[CH2-]C(=O)CC1C(=O)NC1c1ccc(F)cc1	57.2
CC(=O)[CH]C1NC(=O)C1c1ccco1	CC(=O)[CH-]C1NC(=O)C1c1ccco1	57.6
[CH2]C(=O)CC1NC(=O)C1c1ccco1	[CH2-]C(=O)CC1NC(=O)C1c1ccco1	57.6
CC(=O)[C]1CNC1=O	CC(=O)[C-]1CNC1=O	63.1
CC(=O)CC1CC(=O)[N]1	CC(=O)CC1CC(=O)[N-]1	69.9
CC(=O)C1C[N]C1=O	CC(=O)C1C[N-]C1=O	72.0
CC(=O)NC1C(=O)NC1[S]	CC(=O)NC1C(=O)NC1[S-]	72.4
CC(=O)C1CC(=O)[N]1	CC(=O)C1CC(=O)[N-]1	73.3
CC(=O)CC1[N]C(=O)C1c1ccco1	CC(=O)CC1[N-]C(=O)C1c1ccco1	74.5
CC(=O)[N]C1C(=O)NC1S	CC(=O)[N-]C1C(=O)NC1S	75.6
CC(=O)CC1C(=O)[N]C1c1ccc(F)cc1	CC(=O)CC1C(=O)[N-]C1c1ccc(F)cc1	77.4
CC(=O)NC1C(=O)[N]C1S	CC(=O)NC1C(=O)[N-]C1S	81.1